Computed enthalpies of isomers (gas phase, 298.15 K)

**C6H12N2O4 (±0.01 eV)**

{"isomer": "COC(=O)N(O)[C@@H]1C[C@]1(C)NO", "relative_enthalpy_ev": 0.000}
{"isomer": "COC(=O)N(O)[C@@H]1C[C@@]1(C)NO", "relative_enthalpy_ev": 0.012}

**C8H11F3O (±0.01 eV)**

{"isomer": "C[C@@H]1C[C@H](C(F)(F)F)CCC1=O", "relative_enthalpy_ev": 0.000}
{"isomer": "C[C@@H]1C[C@@H](C(F)(F)F)CCC1=O", "relative_enthalpy_ev": 0.075}

**C8H11BO3 (±0.02 eV)**

{"isomer": "COc1cccc(CB(O)O)c1", "relative_enthalpy_ev": 0.000}
{"isomer": "OCCOB(O)c1ccccc1", "relative_enthalpy_ev": 0.264}

**C9H8N4 (±0.01 eV)**

{"isomer": "C(=C\\c1nnn[nH]1)/c1ccccc1", "relative_enthalpy_ev": 0.000}
{"isomer": "C(=C/c1nnn[nH]1)/c1ccccc1", "relative_enthalpy_ev": 0.053}